# Calculated acidities (gas phase, 298.15 K, ±3 kJ/mol)

## CC(C)(CC=O)c1cc(Cl)ccc1S(=O)(=O)Nc1ccccc1

ion formed: atom, deprotonation enthalpy (kJ/mol)
CC(C)(CC=O)c1cc(Cl)ccc1S(=O)(=O)[N-]c1ccccc1: N, 1370.3
CC(C)([CH-]C=O)c1cc(Cl)ccc1S(=O)(=O)Nc1ccccc1: C, 1424.0

## CC(C)(CCC(=O)C1NCCCO1)c1ccccn1

CC(C)(C[CH-]C(=O)C1NCCCO1)c1ccccn1: C, 1489.7
CC(C)(CCC(=O)[C-]1NCCCO1)c1ccccn1: C, 1502.5
CC(C)(CCC(=O)C1[N-]CCCO1)c1ccccn1: N, 1548.7

## CC(C)(CCOC1CCCC(C=O)C1)NN

CC(C)(CCOC1CCC[C-](C=O)C1)NN: C, 1497.4
CC(C)(CCOC1CCCC(C=O)C1)[N-]N: N, 1584.1
CC(C)(CCOC1CCCC(C=O)C1)N[NH-]: N, 1617.5

## CC(C)(CCl)C1OCC(CCO)C1F

CC(C)(CCl)C1OCC(CC[O-])C1F: O, 1517.5

## CC(C)(CNN)c1nc(C(F)(F)F)ns1

CC(C)(C[N-]N)c1nc(C(F)(F)F)ns1: N, 1487.0
CC(C)(CN[NH-])c1nc(C(F)(F)F)ns1: N, 1552.8

## CC(C)(CO)c1cnc2ccc(Cl)nc2c1

CC(C)(C[O-])c1cnc2ccc(Cl)nc2c1: O, 1505.0

## CC(C)(COc1ccncn1)Sc1ncc(S(C)(=O)=O)cn1

[CH2-]S(=O)(=O)c1cnc(SC(C)(C)COc2ccncn2)nc1: C, 1476.4

## CC(C)(CS(N)(=O)=O)c1nn[nH]n1

CC(C)(CS(N)(=O)=O)c1nn[n-]n1: N, 1323.1
CC(C)(CS([NH-])(=O)=O)c1nn[nH]n1: N, 1430.6
CC(C)([CH-]S(N)(=O)=O)c1nn[nH]n1: C, 1522.0

## CC(C)(CS(N)(=O)=O)c1nnno1

CC(C)(CS([NH-])(=O)=O)c1nnno1: N, 1404.9
CC(C)([CH-]S(N)(=O)=O)c1nnno1: C, 1482.2